Conformers (computed, gas phase, atoms numbered as in the SMILES, hydrogens last, machine-learned potential, ±0.4 kJ/mol)

**COc1ccc(-c2cccc(C=O)c2)cc1**

| conformer | shape | energy above the lowest (kJ/mol) |
| --- | --- | --- |
| 1 | C1-O2-C3-C4 1°; C5-C6-C7-C8 -142°; C10-C11-C12-O13 180° | 0.0 |
| 2 | C1-O2-C3-C4 0°; C5-C6-C7-C8 -142°; C10-C11-C12-O13 1° | 0.3 |
| 3 | C1-O2-C3-C4 -1°; C5-C6-C7-C8 36°; C10-C11-C12-O13 179° | 0.3 |
| 4 | C1-O2-C3-C4 0°; C5-C6-C7-C8 -92°; C10-C11-C12-O13 0° | 10.0 |

**COc1cccc(-c2ccc(Cl)cc2)c1**

| conformer | shape | energy above the lowest (kJ/mol) |
| --- | --- | --- |
| 1 | C1-O2-C3-C4 -180°; C6-C7-C8-C9 141° | 0.0 |
| 2 | C1-O2-C3-C4 1°; C6-C7-C8-C9 142° | 0.1 |

**COc1cccc(-c2ccc([N+](=O)[O-])cc2)c1**

| conformer | shape | energy above the lowest (kJ/mol) |
| --- | --- | --- |
| 1 | C1-O2-C3-C4 -180°; C6-C7-C8-C9 39°; C10-C11-N12-O13 1° | 0.0 |
| 2 | C1-O2-C3-C4 1°; C6-C7-C8-C9 141°; C10-C11-N12-O13 -2° | 0.0 |

**COc1cccc(C(C)=O)c1**

| conformer | shape | energy above the lowest (kJ/mol) |
| --- | --- | --- |
| 1 | C1-O2-C3-C4 180°; C6-C7-C8-C9 0° | 0.0 |
| 2 | C1-O2-C3-C4 0°; C6-C7-C8-C9 -180° | 3.5 |
| 3 | C1-O2-C3-C4 179°; C6-C7-C8-C9 179° | 4.3 |
| 4 | C1-O2-C3-C4 0°; C6-C7-C8-C9 0° | 4.4 |

**COc1cccc(C(F)(F)F)c1**

| conformer | shape | energy above the lowest (kJ/mol) |
| --- | --- | --- |
| 1 | C1-O2-C3-C4 -180°; C6-C7-C8-F9 133° | 0.0 |
| 2 | C1-O2-C3-C4 -180°; C6-C7-C8-F9 -92° | 0.2 |
| 3 | C1-O2-C3-C4 -1°; C6-C7-C8-F9 -93° | 1.6 |

**COc1cccc(C(F)F)c1**

| conformer | shape | energy above the lowest (kJ/mol) |
| --- | --- | --- |
| 1 | C1-O2-C3-C4 178°; C6-C7-C8-F9 -34° | 0.0 |
| 2 | C1-O2-C3-C4 0°; C6-C7-C8-F9 -27° | 1.1 |